Conformers, computed (isolated molecules, atoms numbered as in the SMILES, hydrogens last, ±0.1 kcal/mol)

C=CCCC(=C=O)CC(C)=O

conformer: shape | ΔE (kcal/mol)
1: C1-C2-C3-C4 -126°; C2-C3-C4-C5 62°; C3-C4-C5-C6 -115°; C4-C5-C8-C9 -85°; C5-C8-C9-C10 -73° | 0.00
2: C1-C2-C3-C4 -125°; C2-C3-C4-C5 58°; C3-C4-C5-C6 -123°; C4-C5-C8-C9 59°; C5-C8-C9-C10 79° | 0.27
3: C1-C2-C3-C4 130°; C2-C3-C4-C5 -79°; C3-C4-C5-C6 -117°; C4-C5-C8-C9 -90°; C5-C8-C9-C10 168° | 1.38
4: C1-C2-C3-C4 -122°; C2-C3-C4-C5 65°; C3-C4-C5-C6 98°; C4-C5-C8-C9 -66°; C5-C8-C9-C10 178° | 1.62

O/N=C/Cc1noc(C(F)(F)F)n1

1: H14-O1-N2-C3 -180°; N2-C3-C4-C5 -122°; C3-C4-C5-N6 124°; O7-C8-C9-F10 -59° | 0.00
2: H14-O1-N2-C3 -179°; N2-C3-C4-C5 -123°; C3-C4-C5-N6 122°; O7-C8-C9-F10 -64° | 0.01
3: H14-O1-N2-C3 -178°; N2-C3-C4-C5 -119°; C3-C4-C5-N6 -113°; O7-C8-C9-F10 -53° | 0.24
4: H14-O1-N2-C3 -180°; N2-C3-C4-C5 -8°; C3-C4-C5-N6 106°; O7-C8-C9-F10 177° | 0.46

O/N=C\Cc1noc(C(F)(F)F)n1

1: H14-O1-N2-C3 -179°; N2-C3-C4-C5 175°; C3-C4-C5-N6 -127°; O7-C8-C9-F10 -58° | 0.00
2: H14-O1-N2-C3 180°; N2-C3-C4-C5 -174°; C3-C4-C5-N6 123°; O7-C8-C9-F10 -69° | 0.03

O=C(CCF)C[C@H](O)CF

1: O1-C2-C3-C4 -25°; C2-C3-C4-F5 -71°; O1-C2-C6-C7 -20°; C2-C6-C7-O8 60°; C6-C7-O8-H18 -52°; hydrogen bond O8-H···O1 2.03 Å | 0.00
2: O1-C2-C3-C4 -70°; C2-C3-C4-F5 -63°; O1-C2-C6-C7 4°; C2-C6-C7-O8 -60°; C6-C7-O8-H18 62°; hydrogen bond O8-H···O1 2.10 Å | 0.09
3: O1-C2-C3-C4 27°; C2-C3-C4-F5 70°; O1-C2-C6-C7 -7°; C2-C6-C7-O8 55°; C6-C7-O8-H18 -56°; hydrogen bond O8-H···O1 2.03 Å | 0.44
4: O1-C2-C3-C4 104°; C2-C3-C4-F5 68°; O1-C2-C6-C7 -45°; C2-C6-C7-O8 57°; C6-C7-O8-H18 -42°; hydrogen bond O8-H···O1 1.94 Å | 0.90
5: O1-C2-C3-C4 0°; C2-C3-C4-F5 180°; O1-C2-C6-C7 3°; C2-C6-C7-O8 -167°; C6-C7-O8-H18 -73° | 0.99

C#CCC[C@H](CN)C(C)(C)C

1: C2-C3-C4-C5 -62°; C3-C4-C5-C6 -95°; C4-C5-C6-N7 57°; C5-C6-N7-H20 70°; C4-C5-C8-C9 56° | 0.00
2: C2-C3-C4-C5 -55°; C3-C4-C5-C6 -58°; C4-C5-C6-N7 -57°; C5-C6-N7-H20 -75°; C4-C5-C8-C9 -75° | 0.18
3: C2-C3-C4-C5 64°; C3-C4-C5-C6 -132°; C4-C5-C6-N7 69°; C5-C6-N7-H20 -58°; C4-C5-C8-C9 71° | 0.48
4: C2-C3-C4-C5 176°; C3-C4-C5-C6 -98°; C4-C5-C6-N7 54°; C5-C6-N7-H20 169°; C4-C5-C8-C9 177° | 0.59
5: C2-C3-C4-C5 -68°; C3-C4-C5-C6 -96°; C4-C5-C6-N7 53°; C5-C6-N7-H20 -76°; C4-C5-C8-C9 55° | 0.81

NN[C@H]1C[C@H]2OCC[C@H]2S1

1: H11-N1-N2-C3 -80°; N1-N2-C3-C4 -170°; hydrogen bond N2-H···O6 2.22 Å | 0.00
2: H11-N1-N2-C3 82°; N1-N2-C3-C4 -177°; hydrogen bond N2-H···O6 2.25 Å | 0.68
3: H11-N1-N2-C3 74°; N1-N2-C3-C4 -73° | 2.92
4: H11-N1-N2-C3 -35°; N1-N2-C3-C4 172° | 3.65
5: H11-N1-N2-C3 -94°; N1-N2-C3-C4 63° | 3.77